Calculated vibrations (gas phase, harmonic)

F[C@@H]1NCC[C@@H]2OCOC[C@H]12, C7H12FNO2:

Frequencies (harmonic, cm-1): 105, 134, 192, 248, 256, 339, 368, 399, 420, 475, 500, 592, 646, 688, 751, 798, 838, 880, 906, 913, 948, 997, 1016, 1032, 1054, 1087, 1110, 1120, 1156, 1168, 1213, 1218, 1249, 1254, 1288, 1298, 1333, 1357, 1364, 1377, 1390, 1399, 1406, 1411, 1444, 1451, 1473, 1499, 1514, 1518, 1520, 2937, 2964, 2983, 3035, 3045, 3053, 3071, 3103, 3108, 3110, 3154, 3557
Zero-point energy: 124.7 kcal/mol
Entropy at 298.15 K (vibrations below 60 cm^-1 counted as 60): 383.1 J/(mol K)
Rotational constants (GHz): 1.806, 1.124, 0.893

F[C@@H]1NCC[C@H]2OCOC[C@@H]12, C7H12FNO2:

Frequencies (harmonic, cm-1): 104, 140, 179, 244, 293, 344, 375, 383, 424, 465, 508, 538, 601, 694, 746, 829, 860, 898, 913, 928, 964, 999, 1038, 1059, 1084, 1096, 1113, 1136, 1139, 1161, 1185, 1213, 1248, 1271, 1284, 1300, 1315, 1347, 1356, 1376, 1389, 1395, 1402, 1406, 1441, 1451, 1473, 1495, 1507, 1517, 1521, 2953, 2980, 2992, 2998, 3017, 3056, 3066, 3101, 3111, 3132, 3152, 3524
Zero-point energy: 124.7 kcal/mol
Entropy at 298.15 K (vibrations below 60 cm^-1 counted as 60): 383.8 J/(mol K)
Rotational constants (GHz): 1.567, 1.168, 0.784

F[C@@H]1NCC[C@H]2OCOC[C@H]12, C7H12FNO2:

Frequencies (harmonic, cm-1): 114, 140, 187, 255, 282, 317, 373, 408, 421, 459, 510, 533, 581, 666, 708, 775, 833, 894, 904, 932, 959, 998, 1033, 1051, 1085, 1090, 1114, 1138, 1154, 1178, 1208, 1214, 1254, 1266, 1276, 1310, 1328, 1336, 1350, 1359, 1365, 1395, 1422, 1427, 1441, 1454, 1496, 1510, 1515, 1521, 1524, 2959, 2974, 3007, 3020, 3057, 3065, 3091, 3102, 3112, 3113, 3155, 3568
Zero-point energy: 124.8 kcal/mol
Entropy at 298.15 K (vibrations below 60 cm^-1 counted as 60): 384.1 J/(mol K)
Rotational constants (GHz): 1.913, 0.969, 0.731